Acidities, computed (gas phase, 298.15 K, machine-learned potential, ±0.02 eV)

OCc1cc(OC(F)(F)F)on1

ion formed,atom,deprotonation enthalpy (eV)
[O-]Cc1cc(OC(F)(F)F)on1,O,15.639

OCc1ccno1

ion formed,atom,deprotonation enthalpy (eV)
[O-]Cc1ccno1,O,15.724

Oc1cc(-c2ccccc2)no1

ion formed,atom,deprotonation enthalpy (eV)
[O-]c1cc(-c2ccccc2)no1,O,14.151

Oc1cc(C(F)(F)F)no1

ion formed,atom,deprotonation enthalpy (eV)
[O-]c1cc(C(F)(F)F)no1,O,13.797